Calculated conformers (gas phase, atoms numbered as in the SMILES, hydrogens last, from a machine-learned potential, ±0.4 kJ/mol)

C=C[C@H](OC/C=C/F)Oc1ccccc1:

| conformer | shape | relative energy (kJ/mol) |
| --- | --- | --- |
| 1 | C1-C2-C3-O4 130°; C2-C3-O4-C5 175°; C3-O4-C5-C6 -63°; O4-C5-C6-C7 114°; C2-C3-O9-C10 -104° | 0.0 |
| 2 | C1-C2-C3-O4 132°; C2-C3-O4-C5 -60°; C3-O4-C5-C6 -163°; O4-C5-C6-C7 -119°; C2-C3-O9-C10 -165° | 0.7 |
| 3 | C1-C2-C3-O4 -118°; C2-C3-O4-C5 179°; C3-O4-C5-C6 -64°; O4-C5-C6-C7 114°; C2-C3-O9-C10 -105° | 1.7 |
| 4 | C1-C2-C3-O4 -17°; C2-C3-O4-C5 -74°; C3-O4-C5-C6 161°; O4-C5-C6-C7 -3°; C2-C3-O9-C10 -163° | 2.2 |
| 5 | C1-C2-C3-O4 -24°; C2-C3-O4-C5 -66°; C3-O4-C5-C6 -136°; O4-C5-C6-C7 -116°; C2-C3-O9-C10 -167° | 4.1 |

C=C[C@H](OC/C=C\F)Oc1ccccc1:

| conformer | shape | relative energy (kJ/mol) |
| --- | --- | --- |
| 1 | C1-C2-C3-O4 131°; C2-C3-O4-C5 -59°; C3-O4-C5-C6 -167°; O4-C5-C6-C7 -122°; C2-C3-O9-C10 -164° | 0.0 |
| 2 | C1-C2-C3-O4 -102°; C2-C3-O4-C5 -56°; C3-O4-C5-C6 -164°; O4-C5-C6-C7 -126°; C2-C3-O9-C10 -165° | 3.4 |
| 3 | C1-C2-C3-O4 -24°; C2-C3-O4-C5 -66°; C3-O4-C5-C6 -142°; O4-C5-C6-C7 -124°; C2-C3-O9-C10 -167° | 3.5 |
| 4 | C1-C2-C3-O4 -99°; C2-C3-O4-C5 -57°; C3-O4-C5-C6 -173°; O4-C5-C6-C7 130°; C2-C3-O9-C10 -163° | 4.6 |
| 5 | C1-C2-C3-O4 128°; C2-C3-O4-C5 161°; C3-O4-C5-C6 75°; O4-C5-C6-C7 -130°; C2-C3-O9-C10 -100° | 6.2 |

C=C[C@H](OC/C=C/F)c1ccc(F)cc1:

| conformer | shape | relative energy (kJ/mol) |
| --- | --- | --- |
| 1 | C1-C2-C3-O4 2°; C2-C3-O4-C5 175°; C3-O4-C5-C6 -65°; O4-C5-C6-C7 121°; C2-C3-C9-C10 -112° | 0.0 |
| 2 | C1-C2-C3-O4 2°; C2-C3-O4-C5 172°; C3-O4-C5-C6 -175°; O4-C5-C6-C7 -116°; C2-C3-C9-C10 -112° | 2.8 |
| 3 | C1-C2-C3-O4 1°; C2-C3-O4-C5 170°; C3-O4-C5-C6 176°; O4-C5-C6-C7 118°; C2-C3-C9-C10 -112° | 3.7 |
| 4 | C1-C2-C3-O4 -124°; C2-C3-O4-C5 168°; C3-O4-C5-C6 175°; O4-C5-C6-C7 0°; C2-C3-C9-C10 83° | 5.6 |
| 5 | C1-C2-C3-O4 -123°; C2-C3-O4-C5 163°; C3-O4-C5-C6 -83°; O4-C5-C6-C7 -8°; C2-C3-C9-C10 -94° | 6.7 |